Proton affinities, calculated (gas phase, 298.15 K, ±0.02 eV)

C=CC1=NCCO1:

ion formed: atom; proton affinity (eV)
- C=CC1=[NH+]CCO1: N; 9.766
- C=CC1=NCC[OH+]1: O; 7.906

CCCOCC(=O)O:

- CCCOCC(O)=[OH+]: O; 8.594
- CCC[OH+]CC(=O)O: O; 8.573
- CCCOCC(=O)[OH2+]: O; 7.732